Calculated enthalpies of isomers of C14H16F3N3O2S2 (isolated molecules, 298.15 K, machine-learned potential, ±1.4 kJ/mol)

isomer,relative enthalpy (kJ/mol)
N#C[C@](O)(c1cccs1)[C@]1(F)NCCCO[C@H]2NSC[C@@]21C(F)F,19.0
N#C[C@](O)(c1cccs1)[C@@]1(F)NCCCO[C@H]2NSC[C@]21C(F)F,15.2
N#C[C@](O)(c1cccs1)[C@]1(F)NCCCO[C@@H]2NSC[C@@]21C(F)F,14.5
N#C[C@](O)(c1cccs1)[C@]1(F)NCCCO[C@@H]2NSC[C@]21C(F)F,0.0